**Electron affinities of radicals (computed, isolated molecules, 298.15 K, machine-learned potential, ±3 kJ/mol)**

| radical | anion | electron affinity (kJ/mol) |
| --- | --- | --- |
| N#CC1=N[N]C(Cl)=C1 | N#Cc1cc(Cl)[n-]n1 | 390.4 |
| [NH]c1ccc(CC(O)=Cc2cccs2)cc1 | [NH-]c1ccc(CC(O)=Cc2cccs2)cc1 | 196.4 |
| Nc1ccc(CC([O])=Cc2cccs2)cc1 | Nc1ccc(CC([O-])=Cc2cccs2)cc1 | 193.6 |